Proton affinities, computed (gas phase, 298.15 K, machine-learned potential, ±0.5 kcal/mol)

**NC1CCCC1ON=O**

ion formed	atom	proton affinity (kcal/mol)
[NH3+]C1CCCC1ON=O	N	220.3

**C=CC=CC=N**

ion formed	atom	proton affinity (kcal/mol)
C=CC=CC=[NH2+]	N	226.3

**O=C(O)c1nc(F)cs1**

ion formed	atom	proton affinity (kcal/mol)
O=C(O)c1[nH+]c(F)cs1	N	203.0
OC(=[OH+])c1nc(F)cs1	O	193.2
O=C([OH2+])c1nc(F)cs1	O	172.6

**NCSC(=O)CBr**

ion formed	atom	proton affinity (kcal/mol)
[NH3+]CSC(=O)CBr	N	214.5